Calculated conformers of NC(=O)/C=C\COO (gas phase, atoms numbered as in the SMILES, hydrogens last, from a machine-learned potential, ±0.4 kJ/mol):

conformer	shape	ΔE (kJ/mol)
1	H9-N1-C2-O3 8°; N1-C2-C4-C5 104°; C4-C5-C6-O7 13°; C5-C6-O7-O8 78°; C6-O7-O8-H15 -104°; hydrogen bond O8-H···O3 1.80 Å	0.0
2	H9-N1-C2-O3 -5°; N1-C2-C4-C5 -179°; C4-C5-C6-O7 -177°; C5-C6-O7-O8 -65°; C6-O7-O8-H15 -110°	2.6
3	H9-N1-C2-O3 -173°; N1-C2-C4-C5 44°; C4-C5-C6-O7 -112°; C5-C6-O7-O8 69°; C6-O7-O8-H15 -109°; hydrogen bond N1-H···O8 2.08 Å	4.5
4	H9-N1-C2-O3 -5°; N1-C2-C4-C5 -180°; C4-C5-C6-O7 -178°; C5-C6-O7-O8 -176°; C6-O7-O8-H15 -106°	6.9
5	H9-N1-C2-O3 171°; N1-C2-C4-C5 -36°; C4-C5-C6-O7 81°; C5-C6-O7-O8 -177°; C6-O7-O8-H15 -116°; hydrogen bond N1-H···O7 2.08 Å	6.9